Distorted molecules: computed positions (nm), relaxed positions (nm), forces (kJ/mol/nm, ±9) and work on the way back, half of force times distance (kJ/mol); atoms in the order of the SMILES, hydrogens last

CN(C)[C@](N)(O)C[SiH3]

atom x y z x0 y0 z0 Fx Fy Fz work
C1 0.0858 0.1169 0.1155 0.0879 0.1185 0.1143 1145 828 -1181 2.6
N2 0.0763 0.0425 -0.0121 0.0755 0.0444 -0.0108 59 288 178 0.4
C3 0.1491 0.1157 -0.1173 0.1473 0.1174 -0.1149 -392 1163 1045 2.6
C4 -0.0606 0.0114 -0.0468 -0.0631 0.0156 -0.0456 -872 1303 897 4.4
N5 -0.0627 -0.0556 -0.1732 -0.0616 -0.0535 -0.1732 85 388 -89 0.5
O6 -0.1432 0.1327 -0.0603 -0.1432 0.1316 -0.0629 927 -565 -1391 2.1
C7 -0.1294 -0.0657 0.0666 -0.1296 -0.0649 0.0660 -515 -320 -437 0.1
Si8 -0.0324 -0.2152 0.1243 -0.0291 -0.2128 0.1233 565 657 -332 1.9
H9 0.0391 0.2164 0.1104 0.0368 0.2154 0.1099 -193 -252 -106 0.4
H10 0.1929 0.1370 0.1341 0.1937 0.1357 0.1332 -425 -313 -16 0.0
H11 0.0462 0.0628 0.1975 0.0484 0.0617 0.1979 -315 -529 597 0.1
H12 0.1145 0.2228 -0.1285 0.1096 0.2199 -0.1272 63 -858 96 1.2
H13 0.2523 0.1226 -0.0848 0.2521 0.1240 -0.0858 194 -138 -142 0.0
H14 0.1406 0.0672 -0.2118 0.1403 0.0660 -0.2099 23 -368 -501 -0.3
H15 -0.1561 -0.0882 -0.1903 -0.1547 -0.0877 -0.1932 -224 -174 -128 0.0
H16 -0.0005 -0.1340 -0.1683 0.0005 -0.1334 -0.1684 218 -433 -133 0.0
H17 -0.1183 0.1639 -0.1507 -0.1211 0.1667 -0.1498 -438 -122 1020 0.9
H18 -0.2281 -0.0974 0.0273 -0.2260 -0.0996 0.0283 463 22 121 0.5
H19 -0.1549 -0.0004 0.1496 -0.1524 -0.0003 0.1509 157 127 88 0.3
H20 0.0201 -0.2891 0.0078 0.0252 -0.2870 0.0076 28 -47 -1 0.0
H21 0.0787 -0.1747 0.2126 0.0819 -0.1740 0.2122 34 -52 -43 0.0
H22 -0.1179 -0.3015 0.1995 -0.1182 -0.3041 0.1981 -589 -607 455 0.6

Sum of the work: 18.0 kJ/mol. Energy above the relaxed shape: 18.2 kJ/mol

CCC(=S)OC(F)(F)F

atom x y z x0 y0 z0 Fx Fy Fz work
C1 -0.0245 -0.1847 0.0642 -0.0249 -0.1876 0.0623 884 -832 -1505 2.5
C2 0.0155 -0.0555 0.1273 0.0187 -0.0569 0.1288 1507 -195 1927 4.0
C3 -0.0244 0.0608 0.0480 -0.0240 0.0616 0.0478 626 114 -870 0.3
S4 -0.1379 0.1641 0.0847 -0.1420 0.1648 0.0854 -1123 944 369 2.8
O5 0.0539 0.0652 -0.0664 0.0534 0.0643 -0.0658 272 -603 660 0.4
C6 0.0341 0.1554 -0.1653 0.0338 0.1572 -0.1645 647 1068 1130 1.3
F7 0.1246 0.1304 -0.2560 0.1226 0.1296 -0.2585 425 -55 -553 0.3
F8 -0.0836 0.1459 -0.2161 -0.0870 0.1494 -0.2175 -1464 -162 -906 2.8
F9 0.0504 0.2821 -0.1228 0.0547 0.2805 -0.1222 160 -463 -170 0.7
H10 0.0055 -0.2707 0.1223 0.0063 -0.2724 0.1229 192 -80 262 0.2
H11 -0.1296 -0.1902 0.0529 -0.1333 -0.1908 0.0522 -1098 -1 -110 2.1
H12 0.0201 -0.1974 -0.0378 0.0195 -0.1978 -0.0365 -293 172 815 0.6
H13 -0.0302 -0.0488 0.2296 -0.0252 -0.0475 0.2276 458 134 -981 2.2
H14 0.1286 -0.0518 0.1390 0.1274 -0.0545 0.1380 -1192 -37 -66 0.8

Sum of the work: 20.9 kJ/mol. Energy above the relaxed shape: 20.6 kJ/mol

C=C(C)CCOO

atom x y z x0 y0 z0 Fx Fy Fz work
C1 -0.0049 -0.1209 -0.1497 -0.0049 -0.1209 -0.1497 18 -85 -20 0.0
C2 -0.0376 -0.0716 -0.0300 -0.0376 -0.0716 -0.0300 -312 70 308 0.0
C3 -0.0314 -0.1543 0.0949 -0.0314 -0.1543 0.0949 -2933 148 1450 0.0
C4 -0.0811 0.0717 -0.0146 -0.0811 0.0717 -0.0146 3 -21 16 0.0
C5 0.0092 0.1500 0.0801 0.0092 0.1500 0.0801 -10 -18 -17 0.0
O6 0.1469 0.1221 0.0611 0.1469 0.1221 0.0611 5 2 11 0.0
O7 0.1796 0.1618 -0.0742 0.1796 0.1618 -0.0742 4 10 0 0.0
H8 -0.0109 -0.0599 -0.2389 -0.0109 -0.0599 -0.2389 26 6 22 0.0
H9 0.0265 -0.2237 -0.1615 0.0265 -0.2237 -0.1615 -20 -16 -9 0.0
H10 0.0443 -0.1154 0.1630 0.0443 -0.1154 0.1630 -281 30 167 0.0
H11 -0.0072 -0.2579 0.0723 -0.0072 -0.2579 0.0723 -252 -21 122 0.0
H12 -0.1558 -0.1509 0.1632 -0.1271 -0.1517 0.1474 3722 -100 -2022 69.4
H13 -0.1827 0.0756 0.0258 -0.1827 0.0756 0.0258 20 -20 -6 0.0
H14 -0.0830 0.1200 -0.1120 -0.0830 0.1200 -0.1120 12 20 -20 0.0
H15 -0.0088 0.2572 0.0703 -0.0088 0.2572 0.0703 -1 10 1 0.0
H16 -0.0071 0.1209 0.1839 -0.0071 0.1209 0.1839 -8 -5 9 0.0
H17 0.1751 0.0758 -0.1182 0.1751 0.0758 -0.1182 5 -10 -11 0.0

Sum of the work: 69.4 kJ/mol. Energy above the relaxed shape: 94.3 kJ/mol

CC(=O)O[C@H]1C(=O)OC[C@H]1[C@@H]1CO1

atom x y z x0 y0 z0 Fx Fy Fz work
C1 -0.2328 -0.2026 -0.1143 -0.2282 -0.2040 -0.1148 3574 -1483 -225 9.3
C2 -0.1523 -0.0769 -0.1263 -0.1512 -0.0771 -0.1309 1332 363 -5232 12.7
O3 -0.0966 -0.0380 -0.2360 -0.0961 -0.0387 -0.2305 -1781 -1207 4170 11.4
O4 -0.1497 -0.0105 -0.0146 -0.1483 -0.0076 -0.0142 784 1703 1144 3.2
C5 -0.0629 0.1066 -0.0139 -0.0640 0.1055 -0.0167 -648 -1452 -1512 3.3
C6 -0.0909 0.1899 0.1034 -0.0916 0.1908 0.1063 81 174 869 1.3
O7 -0.1931 0.2096 0.1593 -0.1954 0.2095 0.1615 -1203 86 306 1.7
O8 0.0232 0.2453 0.1435 0.0253 0.2466 0.1464 1092 168 521 2.0
C9 0.1343 0.1988 0.0621 0.1334 0.2035 0.0615 -736 1954 -867 5.2
C10 0.0830 0.0740 -0.0064 0.0849 0.0748 -0.0052 1050 -845 798 1.1
C11 0.1121 -0.0479 0.0824 0.1096 -0.0448 0.0828 -1930 2096 354 5.7
C12 0.2227 -0.1323 0.0546 0.2226 -0.1341 0.0579 918 -1149 1034 2.7
O13 0.0895 -0.1718 0.0218 0.0894 -0.1721 0.0221 -102 -687 -364 0.1
H14 -0.1670 -0.2774 -0.0542 -0.1684 -0.2718 -0.0542 -1185 1223 -775 4.3
H15 -0.2463 -0.2460 -0.2120 -0.2465 -0.2478 -0.2122 -138 28 -229 0.0
H16 -0.3213 -0.1850 -0.0662 -0.3216 -0.1852 -0.0623 -2056 298 1232 2.7
H17 -0.0795 0.1669 -0.1029 -0.0835 0.1654 -0.1060 -272 -90 -208 0.9
H18 0.2210 0.1900 0.1250 0.2206 0.1894 0.1245 231 -256 237 0.0
H19 0.1493 0.2840 -0.0095 0.1536 0.2817 -0.0115 262 -915 357 1.3
H20 0.1296 0.0588 -0.1027 0.1306 0.0585 -0.1026 -81 -56 -235 0.0
H21 0.0692 -0.0380 0.1842 0.0711 -0.0379 0.1841 498 -164 -464 0.5
H22 0.2646 -0.1876 0.1396 0.2654 -0.1903 0.1398 33 142 -523 -0.2
H23 0.2874 -0.1121 -0.0280 0.2881 -0.1139 -0.0260 277 67 -385 -0.3

Sum of the work: 68.8 kJ/mol. Energy above the relaxed shape: 69.7 kJ/mol

CC(=O)NCC(=O)/N=C/S(C)(=O)=O

atom x y z x0 y0 z0 Fx Fy Fz work
C1 0.0470 0.0469 0.2756 0.0479 0.0453 0.2740 1426 185 -70 0.5
C2 0.0876 -0.0562 0.1724 0.0877 -0.0581 0.1726 168 -556 -5 0.5
O3 0.1966 -0.0583 0.1174 0.1962 -0.0584 0.1165 -93 248 57 0.0
N4 -0.0055 -0.1518 0.1387 -0.0062 -0.1508 0.1401 1842 1494 411 0.4
C5 0.0226 -0.2415 0.0344 0.0217 -0.2463 0.0360 -686 -1704 134 4.5
C6 0.0490 -0.1806 -0.0997 0.0501 -0.1837 -0.0995 510 -1207 -1217 2.0
O7 0.1074 -0.2438 -0.1857 0.1099 -0.2405 -0.1866 -455 801 601 0.5
N8 -0.0134 -0.0567 -0.1250 -0.0124 -0.0579 -0.1196 -1173 -1917 166 1.0
C9 0.0559 0.0444 -0.1219 0.0589 0.0461 -0.1202 2299 2718 -38 5.7
S10 -0.0216 0.2085 -0.1429 -0.0187 0.2053 -0.1388 378 -1263 4761 12.3
C11 -0.1741 0.1686 -0.2092 -0.1743 0.1689 -0.2125 -685 159 -2862 4.8
O12 0.0601 0.2828 -0.2288 0.0607 0.2805 -0.2309 749 1136 -1588 0.6
O13 -0.0397 0.2549 -0.0032 -0.0404 0.2538 -0.0055 19 -649 -2281 3.0
H14 -0.0357 0.0132 0.3352 -0.0349 0.0127 0.3366 -355 -44 303 0.1
H15 0.0201 0.1369 0.2195 0.0185 0.1354 0.2202 -25 -43 195 0.1
H16 0.1367 0.0702 0.3407 0.1340 0.0687 0.3359 -1098 -299 -778 3.6
H17 -0.0924 -0.1422 0.1785 -0.0982 -0.1446 0.1794 -2071 -41 665 6.4
H18 0.1057 -0.3062 0.0608 0.1087 -0.3070 0.0602 371 190 -224 0.5
H19 -0.0616 -0.3142 0.0259 -0.0644 -0.3122 0.0245 335 697 -184 0.4
H20 0.1682 0.0486 -0.1022 0.1665 0.0505 -0.1032 -1343 62 -169 1.3
H21 -0.1576 0.1214 -0.3128 -0.1576 0.1249 -0.3103 -241 706 1530 3.1
H22 -0.2339 0.1051 -0.1488 -0.2300 0.1022 -0.1478 -73 -624 682 1.1
H23 -0.2282 0.2630 -0.2209 -0.2239 0.2654 -0.2214 199 -48 -86 0.4

Sum of the work: 52.9 kJ/mol. Energy above the relaxed shape: 53.5 kJ/mol